A relaxed molecule: calculated positions (Å); atoms in the order of the SMILES, hydrogens last

{"atoms": ["C", "C", "Si", "C", "C", "N", "C", "C", "O", "H", "H", "H", "H", "H", "H", "H", "H", "H", "H", "H"],
 "positions": [[-0.42, -1.96, -0.68], [-1.39, -1.12, -0.29], [-2.73, -1.72, 0.87], [-1.45, 0.28, -0.73], [-0.44, 1.16, -0.69], [0.83, 0.88, -0.21], [1.82, 1.83, -0.14], [3.1, 1.36, 0.51], [1.67, 2.96, -0.56], [-0.38, -2.99, -0.33], [0.34, -1.66, -1.39], [-2.53, -3.16, 1.13], [-4.05, -1.5, 0.26], [-2.67, -0.98, 2.15], [-2.41, 0.66, -1.06], [-0.56, 2.19, -1.0], [1.01, -0.04, 0.16], [3.18, 0.28, 0.55], [3.94, 1.77, -0.05], [3.14, 1.76, 1.52]]}

Bonds of each atom but hydrogen, with their lengths:
C1: C2 1.34, H10 1.09, H11 1.08
C2: C1 1.34, Si3 1.87, C4 1.47
Si3: C2 1.87, H12 1.48, H13 1.47, H14 1.48
C4: C2 1.47, C5 1.34, H15 1.08
C5: C4 1.34, N6 1.39, H16 1.08
N6: C5 1.39, C7 1.37, H17 1.01
C7: N6 1.37, C8 1.51, O9 1.21
C8: C7 1.51, H18 1.08, H19 1.09, H20 1.09
O9: C7 1.21

Double bonds: C1=C2, C4=C5, C7=O9

SMILES: C=C([SiH3])/C=C\NC(C)=O